## Conformers of C=CC/C=C\C(=C)C#N (calculated, gas phase, atoms numbered as in the SMILES, hydrogens last, ±0.4 kJ/mol)

conformer  shape                                                   energy above the lowest (kJ/mol)
1          C1-C2-C3-C4 112°; C2-C3-C4-C5 100°; C4-C5-C6-C7 170°    0.00
2          C1-C2-C3-C4 120°; C2-C3-C4-C5 -106°; C4-C5-C6-C7 -175°  0.02
3          C1-C2-C3-C4 -9°; C2-C3-C4-C5 102°; C4-C5-C6-C7 176°     0.40

18
C=CC/C=C\C(=C)C#N conformer 1, 0.00 kJ/mol
C 1.850 -0.203 -2.736
C 1.380 -0.149 -1.492
C 0.294 0.787 -1.041
C -0.955 0.029 -0.691
C -1.419 -0.339 0.513
C -0.834 -0.128 1.838
C -1.523 -0.389 2.964
C 0.529 0.309 1.985
N 1.631 0.637 2.124
H 2.627 -0.900 -3.014
H 1.472 0.455 -3.508
H 1.776 -0.818 -0.735
H 0.061 1.476 -1.853
H 0.647 1.379 -0.200
H -1.552 -0.278 -1.542
H -2.360 -0.873 0.545
H -1.081 -0.250 3.938
H -2.542 -0.745 2.906

18
C=CC/C=C\C(=C)C#N conformer 2, 0.02 kJ/mol
C -0.831 -0.749 2.582
C -0.446 0.458 2.170
C 0.679 0.687 1.199
C 0.197 1.401 -0.030
C -0.010 0.927 -1.268
C 0.157 -0.426 -1.800
C -0.012 -0.689 -3.108
C 0.473 -1.540 -0.945
N 0.714 -2.458 -0.282
H -1.648 -0.866 3.279
H -0.339 -1.644 2.226
H -0.965 1.340 2.531
H 1.155 -0.260 0.966
H 1.434 1.321 1.673
H -0.033 2.451 0.113
H -0.361 1.628 -2.015
H 0.097 -1.689 -3.499
H -0.263 0.108 -3.793

18
C=CC/C=C\C(=C)C#N conformer 3, 0.40 kJ/mol
C 1.737 1.892 -0.400
C 1.321 1.667 0.845
C 0.010 1.036 1.231
C -0.932 0.854 0.083
C -1.227 -0.258 -0.606
C -0.703 -1.617 -0.462
C -1.178 -2.633 -1.204
C 0.363 -1.920 0.457
N 1.221 -2.202 1.182
H 2.701 2.341 -0.587
H 1.134 1.626 -1.257
H 1.963 1.939 1.674
H 0.212 0.099 1.746
H -0.475 1.683 1.967
H -1.435 1.757 -0.244
H -1.957 -0.173 -1.402
H -1.971 -2.460 -1.917
H -0.783 -3.632 -1.105